Effects of one substituent (calculated, isolated molecules, 298.15 K, machine-learned potential, ±0.5 kcal/mol):

Bond dissociation enthalpy:

substituent: molecule; product; bond dissociation enthalpy (kcal/mol)
- benzyl: O=C(NCc1ccccc1)NCc1ccccc1; O=C([N]Cc1ccccc1)NCc1ccccc1 + [H]; 101.5
- cyclobutyl: O=C(NCc1ccccc1)NC1CCC1; O=C([N]Cc1ccccc1)NC1CCC1 + [H]; 101.7
- propargyl: C#CCNC(=O)NCc1ccccc1; C#CCNC(=O)[N]Cc1ccccc1 + [H]; 102.2
- methoxymethyl: COCNC(=O)NCc1ccccc1; COCNC(=O)[N]Cc1ccccc1 + [H]; 102.8
- carboxymethyl: O=C(O)CNC(=O)NCc1ccccc1; O=C(O)CNC(=O)[N]Cc1ccccc1 + [H]; 102.8
- chloromethyl: O=C(NCCl)NCc1ccccc1; O=C([N]Cc1ccccc1)NCCl + [H]; 103.3
- fluoromethyl: O=C(NCF)NCc1ccccc1; O=C([N]Cc1ccccc1)NCF + [H]; 104.6
- methoxycarbonyl: COC(=O)NC(=O)NCc1ccccc1; COC(=O)NC(=O)[N]Cc1ccccc1 + [H]; 112.5

Deprotonation enthalpy:

substituent: molecule; product; deprotonation enthalpy (kcal/mol)
- formyl: CC(C)(C)COC(=O)C(O)C=O; CC(C)(C)COC(=O)C([O-])C=O; 357.2
- hydroxymethyl: CC(C)(C)COC(=O)C(O)CO; CC(C)(C)COC(=O)C([O-])CO; 357.2
- methoxycarbonyl: COC(=O)C(O)C(=O)OCC(C)(C)C; COC(=O)C([O-])C(=O)OCC(C)(C)C; 360.8
- benzyl: CC(C)(C)COC(=O)C(O)Cc1ccccc1; CC(C)(C)COC(=O)C([O-])Cc1ccccc1; 362.2
- aminomethyl: CC(C)(C)COC(=O)C(O)CN; CC(C)(C)COC(=O)C([O-])CN; 362.6
- amino: CC(C)(C)COC(=O)C(N)O; CC(C)(C)COC(=O)C(N)[O-]; 363.2
- vinyl: C=CC(O)C(=O)OCC(C)(C)C; C=CC([O-])C(=O)OCC(C)(C)C; 365.6
- H: CC(C)(C)COC(=O)CO; CC(C)(C)COC(=O)C[O-]; 369.4

Oxime formation with NO:

substituent: molecule; product; reaction enthalpy (kcal/mol)
- carboxymethyl: CC(=O)C(O)CC(=O)O; CC(=NO)C(O)CC(=O)O + O; -10.8
- methoxy: COC(O)C(C)=O; COC(O)C(C)=NO + O; -10.6
- trifluoromethyl: CC(=O)C(O)C(F)(F)F; CC(=NO)C(O)C(F)(F)F + O; -10.6
- carbamoyl: CC(=O)C(O)C(N)=O; CC(=NO)C(O)C(N)=O + O; -10.1
- ethynyl: C#CC(O)C(C)=O; C#CC(O)C(C)=NO + O; -9.5
- cyclopropyl: CC(=O)C(O)C1CC1; CC(=NO)C(O)C1CC1 + O; -9.4
- ethyl: CCC(O)C(C)=O; CCC(O)C(C)=NO + O; -8.9
- aminomethyl: CC(=O)C(O)CN; CC(=NO)C(O)CN + O; -8.7